## Isomers, computed (isolated molecules, 298.15 K)

### C10H14BNO2 (±0.03 eV)

{"isomer": "CC(C)CBc1ccc([N+](=O)[O-])cc1", "relative_enthalpy_ev": 2.577}
{"isomer": "COc1ccc(BCNC(C)=O)cc1", "relative_enthalpy_ev": 0.000}

### C5H9NO3 (±0.008 eV)

{"isomer": "C/C(=C/CCO)[N+](=O)[O-]", "relative_enthalpy_ev": 0.042}
{"isomer": "C/C(=C\\CCO)[N+](=O)[O-]", "relative_enthalpy_ev": 0.000}

### C6H11O2P (±0.008 eV)

{"isomer": "CP(C)C/C=C\\C(=O)O", "relative_enthalpy_ev": 0.033}
{"isomer": "CP(C)C/C=C/C(=O)O", "relative_enthalpy_ev": 0.000}

### C12H21NO2S (±0.011 eV)

{"isomer": "CC(C)(C)[C@H]1CC[C@@H](S(C)(=O)=O)C[C@H]1C#N", "relative_enthalpy_ev": 0.243}
{"isomer": "CC(C)(C)[C@H]1CC[C@@H](S(C)(=O)=O)C[C@@H]1C#N", "relative_enthalpy_ev": 0.154}
{"isomer": "CC(C)(C)[C@H]1CC[C@H](S(C)(=O)=O)C[C@@H]1C#N", "relative_enthalpy_ev": 0.131}
{"isomer": "CC(C)(C)[C@H]1CC[C@H](S(C)(=O)=O)C[C@H]1C#N", "relative_enthalpy_ev": 0.000}

### C7H8N2O3 (±0.02 eV)

{"isomer": "O=[N+]([O-])c1cc(C2CCC2)no1", "relative_enthalpy_ev": 6.012}
{"isomer": "CC(=O)Oc1ccc(CO)nn1", "relative_enthalpy_ev": 1.730}
{"isomer": "CC(=O)Oc1cnc(CO)cn1", "relative_enthalpy_ev": 0.981}
{"isomer": "CC(=O)Nc1coc(C(C)=O)n1", "relative_enthalpy_ev": 0.677}
{"isomer": "N#CC[C@H]1C(=O)NC(=O)[C@@H]1CO", "relative_enthalpy_ev": 0.099}
{"isomer": "N#CC[C@H]1COC(=O)[C@@H]1C(N)=O", "relative_enthalpy_ev": 0.000}

### C11H11ClO2 (±0.01 eV)

{"isomer": "Cc1ccc([C@H](O)/C=C\\C(=O)Cl)cc1", "relative_enthalpy_ev": 0.083}
{"isomer": "Cc1ccc([C@H](O)/C=C/C(=O)Cl)cc1", "relative_enthalpy_ev": 0.000}

### C6H8ClFN2O6S2 (±0.012 eV)

{"isomer": "O=[N+]([O-])[C@H]1[C@@H](Cl)C[C@H](F)[C@@]1([N+](=O)[O-])S(=O)(=O)CS", "relative_enthalpy_ev": 0.185}
{"isomer": "O=[N+]([O-])[C@H]1[C@H](Cl)C[C@@H](F)[C@@]1([N+](=O)[O-])S(=O)(=O)CS", "relative_enthalpy_ev": 0.172}
{"isomer": "O=[N+]([O-])[C@H]1[C@H](Cl)C[C@H](F)[C@]1([N+](=O)[O-])S(=O)(=O)CS", "relative_enthalpy_ev": 0.076}
{"isomer": "O=[N+]([O-])[C@H]1[C@@H](Cl)C[C@H](F)[C@]1([N+](=O)[O-])S(=O)(=O)CS", "relative_enthalpy_ev": 0.000}

### C13H14O3 (±0.011 eV)

{"isomer": "C=C[C@H](OC/C=C\\c1ccccc1)C(=O)O", "relative_enthalpy_ev": 0.072}
{"isomer": "C=C[C@H](OC/C=C/c1ccccc1)C(=O)O", "relative_enthalpy_ev": 0.000}